Enthalpies of isomers, calculated (gas phase, 298.15 K)

**C17H24N2O (±1.3 kJ/mol)**

{"isomer": "O=C(Cc1ccccc1)[C@@H]1N[C@@H]1CNC1CCCCC1", "delta_h_relative_to_the_lowest_isomer_listed_kj_per_mol": 10}
{"isomer": "O=C(Cc1ccccc1)[C@@H]1N[C@H]1CNC1CCCCC1", "delta_h_relative_to_the_lowest_isomer_listed_kj_per_mol": 0}

**C8H6N6O3 (±3 kJ/mol)**

{"isomer": "COC(=O)/C(=N/O)c1nnc2ncncc2n1", "delta_h_relative_to_the_lowest_isomer_listed_kj_per_mol": 236}
{"isomer": "O=C(Nc1ccccn1)OC(=O)n1cnnn1", "delta_h_relative_to_the_lowest_isomer_listed_kj_per_mol": 0}

**C7H16N2OS (±2 kJ/mol)**

{"isomer": "CSCC(=O)N(C)CN(C)C", "delta_h_relative_to_the_lowest_isomer_listed_kj_per_mol": 106}
{"isomer": "CCCNC(=O)[C@@H](S)CCN", "delta_h_relative_to_the_lowest_isomer_listed_kj_per_mol": 33}
{"isomer": "CSCNC(=O)[C@@H](N)C(C)C", "delta_h_relative_to_the_lowest_isomer_listed_kj_per_mol": 18}
{"isomer": "CS[C@@H](N)C(=O)NCC(C)C", "delta_h_relative_to_the_lowest_isomer_listed_kj_per_mol": 16}
{"isomer": "CSCNC(=O)NCC(C)C", "delta_h_relative_to_the_lowest_isomer_listed_kj_per_mol": 0}

**C5H10N2O2 (±0.8 kJ/mol)**

{"isomer": "C/N=C(/N)CC(=O)OC", "delta_h_relative_to_the_lowest_isomer_listed_kj_per_mol": 12}
{"isomer": "C/N=C(\\N)CC(=O)OC", "delta_h_relative_to_the_lowest_isomer_listed_kj_per_mol": 0}

**C10H12O2 (±0.9 kJ/mol)**

{"isomer": "C#CC[C@@H]1CC[C@@H](C(C)=O)C1=O", "delta_h_relative_to_the_lowest_isomer_listed_kj_per_mol": 1}
{"isomer": "C#CC[C@@H]1CC[C@H](C(C)=O)C1=O", "delta_h_relative_to_the_lowest_isomer_listed_kj_per_mol": 0}

**C9H13FO (±2 kJ/mol)**

{"isomer": "C=CO[C@@H](/C=C/CF)C1CC1", "delta_h_relative_to_the_lowest_isomer_listed_kj_per_mol": 210}
{"isomer": "C=CC[C@@H](C=C)OC/C=C\\F", "delta_h_relative_to_the_lowest_isomer_listed_kj_per_mol": 197}
{"isomer": "C=CC[C@@H](/C=C/CF)OC=C", "delta_h_relative_to_the_lowest_isomer_listed_kj_per_mol": 184}
{"isomer": "O=C1[C@@H](CF)CC[C@@H]1C1CC1", "delta_h_relative_to_the_lowest_isomer_listed_kj_per_mol": 47}
{"isomer": "O=C[C@@H]1C[C@@H]2CCC[C@@H](F)[C@@H]21", "delta_h_relative_to_the_lowest_isomer_listed_kj_per_mol": 35}
{"isomer": "C=C(C)[C@@H]1CC[C@@H](CF)C1=O", "delta_h_relative_to_the_lowest_isomer_listed_kj_per_mol": 9}
{"isomer": "CC(C)[C@@H](F)Cc1ccco1", "delta_h_relative_to_the_lowest_isomer_listed_kj_per_mol": 2}
{"isomer": "CC(C)(C)c1ccc(CF)o1", "delta_h_relative_to_the_lowest_isomer_listed_kj_per_mol": 0}

**C18H30N2O2S (±1.4 kJ/mol)**

{"isomer": "CC(=O)N[C@@]1(NC(=O)C2CCCC2)CC[C@@]2(C)CCSCC[C@H]21", "delta_h_relative_to_the_lowest_isomer_listed_kj_per_mol": 7}
{"isomer": "CC(=O)N[C@@]1(NC(=O)C2CCCC2)CC[C@@]2(C)CCSCC[C@@H]21", "delta_h_relative_to_the_lowest_isomer_listed_kj_per_mol": 5}
{"isomer": "CC(=O)N[C@@]1(NC(=O)C2CCCC2)CC[C@]2(C)CCSCC[C@@H]21", "delta_h_relative_to_the_lowest_isomer_listed_kj_per_mol": 2}
{"isomer": "CC(=O)N[C@@]1(NC(=O)C2CCCC2)CC[C@]2(C)CCSCC[C@H]21", "delta_h_relative_to_the_lowest_isomer_listed_kj_per_mol": 0}

**C7H10O4S (±2 kJ/mol)**

{"isomer": "CC(=O)O[C@@H]1[C@@H]2[C@H]1[C@@H]2S(C)(=O)=O", "delta_h_relative_to_the_lowest_isomer_listed_kj_per_mol": 265}
{"isomer": "COC(=O)C=C=CCS(C)(=O)=O", "delta_h_relative_to_the_lowest_isomer_listed_kj_per_mol": 206}
{"isomer": "CC(=O)C(=O)/C=C\\[C@@H](O)[S@@](C)=O", "delta_h_relative_to_the_lowest_isomer_listed_kj_per_mol": 191}
{"isomer": "CS(=O)(=O)/C=C(/C(=O)O)C1CC1", "delta_h_relative_to_the_lowest_isomer_listed_kj_per_mol": 171}
{"isomer": "C=C[C@@H]1C[C@@H](S(C)(=O)=O)OC1=O", "delta_h_relative_to_the_lowest_isomer_listed_kj_per_mol": 104}
{"isomer": "CS[C@@H]1C[C@@H](OC(C)=O)C(=O)O1", "delta_h_relative_to_the_lowest_isomer_listed_kj_per_mol": 0}